Geometry of CS(=O)(=O)[C@@H]1C[C@@H](CN)CC[C@H]1S, C8H17NO2S2 (computed, isolated molecules, Å, at the energy minimum)

30
CS(=O)(=O)[C@@H]1C[C@@H](CN)CC[C@H]1S
H 2.005 -1.183 -0.037
H 0.189 -0.561 -2.416
H -0.505 -1.395 0.425
H 0.450 -2.133 -1.703
H 0.193 1.357 4.101
H -1.102 1.267 2.881
H -1.032 1.272 -0.936
N -2.110 -2.644 -1.271
S 1.057 0.717 2.066
H -2.232 -0.693 -1.970
C -0.701 -0.802 -0.472
H -2.059 -3.148 -0.395
C -2.063 -1.206 -1.020
S 1.769 1.985 -2.004
O 2.366 1.241 2.338
C -0.728 0.673 -0.072
H 2.712 1.129 -0.072
H 0.665 1.515 -2.594
C 1.767 -0.608 -0.936
H -2.987 -2.901 -1.704
C -0.090 1.605 3.081
H -1.490 0.841 0.693
H 0.571 2.312 0.485
H 2.557 -0.791 -1.664
C 1.772 0.873 -0.561
C 0.418 -1.070 -1.473
O 0.805 -0.685 2.255
H 0.022 2.671 2.907
H -2.840 -0.861 -0.326
C 0.620 1.225 0.394

Rotational constants (GHz): 0.720, 0.523, 0.368